**Calculated geometry (isolated molecules, Å, at the energy minimum)**

31
C8H16N2O4S
H 2.10 1.07 -2.44
N -1.13 -1.44 0.39
H 2.10 -0.72 -2.62
H -4.38 -1.90 0.78
O 3.58 0.03 -1.48
O -1.16 2.36 0.01
H 3.76 2.05 -1.13
H 3.04 0.17 1.17
C -1.65 -0.21 -0.19
C -3.18 -0.31 -0.13
C 3.85 1.10 -0.59
H 0.63 0.06 1.65
C 2.26 0.11 -1.94
C 2.87 1.07 0.58
H -0.38 -1.82 -0.16
C 1.46 1.05 0.04
H 1.22 1.99 -0.48
N 0.51 0.90 1.10
H -2.46 -2.99 -0.24
H 4.88 0.98 -0.26
C -2.25 -2.36 0.63
H -1.26 0.01 -1.19
H -3.54 -0.62 -1.11
H -3.65 0.63 0.12
C -3.41 -1.42 0.90
S -1.08 1.18 0.82
H -3.33 -1.01 1.90
O -1.73 1.11 2.09
H 3.01 1.95 1.21
O 1.33 -0.03 -0.89
H -2.02 -3.01 1.47

Structure: O=S(=O)(N[C@H]1CCOCO1)[C@@H]1CCCN1